Geometry (computed, gas phase, Å, at the energy minimum)

29
C9H15F3N2
C 2.110 0.068 1.532
F -3.418 0.963 -1.134
H 1.236 -1.540 2.658
H 1.377 0.626 -2.366
C -2.434 0.547 -0.323
C -0.033 -0.409 -0.300
N -0.799 -2.315 1.038
C 0.832 0.847 -0.321
C 0.734 1.278 -1.774
H -1.691 -0.876 -1.633
C -0.749 1.056 -2.120
H -0.884 0.724 -3.146
H 3.124 -0.129 1.876
H 0.358 1.611 0.317
H 2.763 1.341 0.079
H 1.755 -1.988 1.030
C -1.278 -0.010 -1.116
H -0.675 -2.799 1.918
F -2.097 1.595 0.444
C 1.278 -1.202 1.620
F -2.982 -0.367 0.496
C -0.143 -1.010 1.092
H -1.310 1.982 -2.011
N 2.168 0.525 0.144
H 0.497 -1.150 -0.908
H -1.796 -2.206 0.908
H -0.662 -0.301 1.751
H 1.674 0.831 2.195
H 1.046 2.308 -1.944

Structure: N[C@H]1CCN[C@H]2CC[C@H](C(F)(F)F)[C@H]12

29
C9H15F3N2
H -2.790 -0.005 0.558
C -0.205 -0.646 -0.035
C -1.296 -0.422 -2.308
H -0.207 1.507 2.521
C -2.005 0.731 0.735
C -1.545 1.358 -0.583
H 3.138 -0.259 0.805
H 2.111 1.376 2.393
H -0.991 2.270 -0.381
H 1.310 -1.858 0.805
F -2.485 -0.915 -1.910
F -0.605 -1.466 -2.788
H 1.285 -2.156 -1.640
C 1.520 0.565 1.970
H -2.371 1.601 -1.248
H -0.775 -1.571 -0.158
C -0.589 0.309 -1.193
C -0.746 0.035 1.235
F -1.543 0.387 -3.346
H 0.294 0.760 -1.643
H 2.769 -1.738 -1.111
C 2.115 0.095 0.659
H 1.525 -0.265 2.695
C 1.274 -1.031 0.080
H 2.147 0.928 -0.046
N 1.819 -1.407 -1.220
N 0.180 1.062 1.699
H -0.953 -0.716 2.010
H -2.381 1.467 1.446

Structure: N[C@H]1CCN[C@H]2CC[C@H](C(F)(F)F)[C@@H]12